## Bonds broken and formed (calculated, gas phase, 298.15 K, bond dissociation enthalpies in kJ/mol, from a machine-learned potential, ±2 kJ/mol)

CC(C)(C)C=CC=N + methane (C) → ethane (CC) + CC(C)C=CC=N: ΔH 20 kJ/mol
  broken: C-C in CC(C)(C)C=CC=N 289, C-H in methane (C) 438
  formed: C-C in ethane (CC) 377, C-H in CC(C)C=CC=N 330

CCC=CC=N + bromine (BrBr) → hydrogen bromide (Br) + CCC=CC=NBr: ΔH 17 kJ/mol
  broken: H-N in CCC=CC=N 381, Br-Br in bromine (BrBr) 192
  formed: H-Br in hydrogen bromide (Br) 365, N-Br in CCC=CC=NBr 191